Electron affinities of radicals, computed (gas phase, 298.15 K, from a machine-learned potential, ±1.9 kJ/mol):

{"radical": "CCC=CC(=O)O[O]", "anion": "CCC=CC(=O)O[O-]", "electron_affinity_kj_per_mol": 227.7}